**Bond lengths and angles, computed (gas phase, atoms numbered as in the SMILES, hydrogens last)**

**NCN(N)c1cnc(NN)nc1Br**

bond,length (Å)
N1-C2,1.459
C2-N3,1.460
N3-N4,1.424
N3-C5,1.418
C5:C6,1.400
C6:N7,1.325
N7:C8,1.341
C8-N9,1.365
N9-N10,1.402
C8:N11,1.335
N11:C12,1.320
C12-Br13,1.891
C12:C5,1.391

angle,value (degrees)
N1-C2-N3,111.4
C2-N3-N4,112.2
C2-N3-C5,113.1
N4-N3-C5,111.2
N3-C5-C6,123.5
N3-C5-C12,122.5
C6-C5-C12,114.0
C5-C6-N7,123.9
C6-N7-C8,115.6
N7-C8-N9,116.0
N7-C8-N11,126.3
N9-C8-N11,117.7
C8-N9-N10,121.7
C8-N11-C12,116.0

**NCN(O)[C@@H]1CC[C@H](C=O)N1**

bond,length (Å)
N1-C2,1.447
C2-N3,1.459
N3-O4,1.433
N3-C5,1.464
C5-C6,1.541
C6-C7,1.530
C7-C8,1.533
C8-C9,1.512
C9=O10,1.209
C8-N11,1.442
N11-C5,1.466

angle,value (degrees)
N1-C2-N3,118.7
C2-N3-O4,105.6
C2-N3-C5,114.8
O4-N3-C5,110.4
N3-C5-C6,117.3
N3-C5-N11,110.1
C6-C5-N11,104.8
C5-C6-C7,105.2
C6-C7-C8,103.1
C7-C8-C9,112.0
C7-C8-N11,103.3
C9-C8-N11,115.7
C8-C9-O10,124.9
C8-N11-C5,111.0

**NCN(O)c1cc(O)on1**

bond,length (Å)
N1-C2,1.456
C2-N3,1.453
N3-O4,1.415
N3-C5,1.396
C5:C6,1.419
C6:C7,1.353
C7-O8,1.331
C7:O9,1.334
O9:N10,1.417
N10:C5,1.314

angle,value (degrees)
N1-C2-N3,110.0
C2-N3-O4,109.3
C2-N3-C5,114.5
O4-N3-C5,110.0
N3-C5-C6,125.8
N3-C5-N10,120.6
C6-C5-N10,113.5
C5-C6-C7,101.9
C6-C7-O8,130.9
C6-C7-O9,112.3
O8-C7-O9,116.8
C7-O9-N10,108.0
O9-N10-C5,104.3

**NCN(O)c1nsc(OC(F)(F)F)n1**

bond,length (Å)
N1-C2,1.434
C2-N3,1.470
N3-O4,1.416
N3-C5,1.369
C5:N6,1.315
N6:S7,1.659
S7:C8,1.717
C8-O9,1.350
O9-C10,1.377
C10-F11,1.320
C10-F12,1.316
C10-F13,1.318
C8:N14,1.291
N14:C5,1.375

angle,value (degrees)
N1-C2-N3,116.8
C2-N3-O4,108.9
C2-N3-C5,117.9
O4-N3-C5,112.0
N3-C5-N6,120.8
N3-C5-N14,118.9
N6-C5-N14,120.3
C5-N6-S7,107.7
N6-S7-C8,90.9
S7-C8-O9,119.1
S7-C8-N14,114.7
O9-C8-N14,126.2
C8-O9-C10,118.5
O9-C10-F11,111.7